# Computed geometry and vibrations (isolated molecules, Å, at the energy minimum)

## NC(=O)[C@H]1CCc2nocc2C1, C8H10N2O2

22
NC(=O)[C@H]1CCc2nocc2C1 C8H10N2O2
H 0.58 -1.28 1.87
C -0.39 1.79 0.76
H -0.59 3.14 -2.18
N -0.06 -3.27 -0.50
O 1.80 -2.12 -1.07
C 0.16 0.25 -1.22
H -1.02 -3.26 -0.21
H 1.22 0.26 -1.49
O -0.84 3.66 -0.21
C -0.55 2.77 -1.17
N -0.73 3.02 1.03
H -0.41 0.01 -2.12
H -1.16 0.39 2.14
C 0.66 -2.13 -0.64
H 0.36 -4.14 -0.79
C -0.03 -0.86 -0.17
C -0.19 0.73 1.79
H 0.34 1.14 2.66
H -1.10 -1.05 -0.03
C 0.58 -0.44 1.18
H 1.62 -0.16 1.00
C -0.25 1.56 -0.64

Frequencies (harmonic, cm-1): 33, 66, 152, 160, 182, 227, 288, 313, 331, 378, 471, 520, 585, 601, 619, 656, 692, 731, 771, 818, 839, 909, 912, 929, 942, 973, 1020, 1073, 1102, 1112, 1141, 1164, 1208, 1228, 1253, 1277, 1292, 1323, 1349, 1365, 1377, 1437, 1446, 1486, 1493, 1505, 1532, 1628, 1660, 1765, 3020, 3044, 3048, 3052, 3095, 3098, 3108, 3267, 3609, 3752
Zero-point energy: 112.1 kcal/mol
Entropy at 298.15 K (vibrations below 60 cm^-1 counted as 60): 421.2 J/(mol K)
Rotational constants (GHz): 2.431, 0.548, 0.487

## N#Cc1cc(C=O)no1, C5H2N2O2

11
N#Cc1cc(C=O)no1 C5H2N2O2
C 0.57 0.21 -0.63
C -0.52 -0.68 1.01
N 1.29 -0.82 -0.25
C -0.61 0.36 0.14
H 2.00 0.73 -2.20
C -1.37 -1.11 2.06
N -2.08 -1.45 2.91
O 0.43 2.00 -2.14
H -1.38 1.10 0.05
C 1.05 1.04 -1.75
O 0.61 -1.39 0.80

Frequencies (harmonic, cm-1): 109, 122, 145, 218, 291, 463, 466, 534, 590, 651, 677, 772, 852, 975, 1008, 1010, 1029, 1139, 1265, 1387, 1475, 1491, 1616, 1764, 2298, 3010, 3296
Zero-point energy: 41.0 kcal/mol
Entropy at 298.15 K (vibrations below 60 cm^-1 counted as 60): 358.9 J/(mol K)
Rotational constants (GHz): 5.345, 0.958, 0.812